Computed bonds broken and formed (gas phase, 298.15 K, bond dissociation enthalpies in kJ/mol, ±2 kJ/mol)

CP(C)CCCl + F → CP(C)CC(F)Cl + [H][H]: ΔH 73.8 kJ/mol
  broken: C-H in CP(C)CCCl 401.9, F-H in F 570.3
  formed: C-F in CP(C)CC(F)Cl 463.0, H-H in [H][H] 435.4

O=C(CCCl)c1ccco1 + Cl → O=C(Cl)c1ccco1 + CCCl: ΔH 13.4 kJ/mol
  broken: C-C in O=C(CCCl)c1ccco1 357.6, Cl-H in Cl 431.1
  formed: C-Cl in O=C(Cl)c1ccco1 350.6, C-H in CCCl 424.7